Calculated forces (±0.009 eV/Å), one bond to hydrogen stretched or pressed. Atoms in the order of the SMILES, hydrogens last

molecule                          bond     relaxed length (Å)  length (Å)  force on H, away from its neighbour (eV/Å)  energy above the relaxed shape (eV)
NC[C@@H]1NC(=O)[C@H]1c1ccc(F)cc1  C14–H25  1.082               1.406       -4.740                                      1.035